Electron affinities of radicals (computed, isolated molecules, 298.15 K, from a machine-learned potential, ±0.02 eV)

| radical | anion | electron affinity (eV) |
| --- | --- | --- |
| CC(C)(C)c1ccncc1C[NH] | CC(C)(C)c1ccncc1C[NH-] | 1.289 |
| CC(C)(C)c1cnccc1C[NH] | CC(C)(C)c1cnccc1C[NH-] | 1.379 |
| [CH2]C(=O)c1cnccc1N(C)C | [CH2-]C(=O)c1cnccc1N(C)C | 2.227 |
| CC(C)(C)c1cnccc1C[O] | CC(C)(C)c1cnccc1C[O-] | 2.528 |
| CC(C)(C)c1ccncc1C[O] | CC(C)(C)c1ccncc1C[O-] | 2.530 |
| [CH2]C(=O)c1cnccc1S(C)(=O)=O | [CH2-]C(=O)c1cnccc1S(C)(=O)=O | 2.714 |
| [CH2]S(=O)(=O)c1ccncc1C(C)=O | [CH2-]S(=O)(=O)c1ccncc1C(C)=O | 2.776 |
| CC(C)(C)c1ccncc1C([NH])=O | CC(C)(C)c1ccncc1C([NH-])=O | 3.350 |